Electron affinities of radicals, computed (gas phase, 298.15 K, ±2 kJ/mol)

radical: anion; electron affinity (kJ/mol)
C=CCC(=CC([O])=O)C1CC1: C=CCC(=CC(=O)[O-])C1CC1; 335.2